Enthalpies of isomers of C11H18F3N3O3S (computed, isolated molecules, 298.15 K, ±1.3 kJ/mol)

| isomer | relative enthalpy (kJ/mol) |
| --- | --- |
| CC(=O)N[C@H]1CNS[C@H]1O[C@@H]1CNCC[C@H]1OC(F)(F)F | 18 |
| CC(=O)N[C@H]1CNS[C@@H]1O[C@H]1CNCC[C@H]1OC(F)(F)F | 14 |
| CC(=O)N[C@H]1CNS[C@H]1O[C@@H]1CNCC[C@@H]1OC(F)(F)F | 9 |
| CC(=O)N[C@H]1CNS[C@H]1O[C@H]1CNCC[C@@H]1OC(F)(F)F | 0 |